# Computed proton affinities (gas phase, 298.15 K, from a machine-learned potential, ±2 kJ/mol)

## CC(C)CC(=O)OCS

ion formed           atom  proton affinity (kJ/mol)
CC(C)CC(=[OH+])OCS   O     833
CC(C)CC(=O)OC[SH2+]  S     786
CC(C)CC(=O)[OH+]CS   O     759

## CC(C)COC(=O)CN

ion formed           atom  proton affinity (kJ/mol)
CC(C)COC(=O)C[NH3+]  N     913
CC(C)COC(=[OH+])CN   O     886

## CC(C)COC(=O)CS

ion formed          atom  proton affinity (kJ/mol)
CC(C)COC(=[OH+])CS  O     851
CC(C)C[OH+]C(=O)CS  O     774

## CCC(=O)OCBr

ion formed       atom  proton affinity (kJ/mol)
CCC(=[OH+])OCBr  O     808

## CCC(=O)OCC(=O)O

ion formed           atom  proton affinity (kJ/mol)
CCC(=[OH+])OCC(=O)O  O     835
CCC(=O)[OH+]CC(=O)O  O     769

## CCC(=O)OCC(N)=O

ion formed           atom  proton affinity (kJ/mol)
CCC(=O)OCC(N)=[OH+]  O     887